**Computed effects of one substituent (isolated molecules, 298.15 K, machine-learned potential, ±0.6 kcal/mol)**

Bond dissociation enthalpy:

{"substituent": "chloro", "molecule": "COCS(=O)(=O)NCCl", "product": "[CH2]OC + O=[S](=O)NCCl", "bond_dissociation_enthalpy_kcal_per_mol": 68.2}
{"substituent": "formyl", "molecule": "COCS(=O)(=O)NCC=O", "product": "[CH2]OC + O=CCN[S](=O)=O", "bond_dissociation_enthalpy_kcal_per_mol": 68.9}
{"substituent": "methoxycarbonyl", "molecule": "COCS(=O)(=O)NCC(=O)OC", "product": "[CH2]OC + COC(=O)CN[S](=O)=O", "bond_dissociation_enthalpy_kcal_per_mol": 70.5}
{"substituent": "fluoro", "molecule": "COCS(=O)(=O)NCF", "product": "[CH2]OC + O=[S](=O)NCF", "bond_dissociation_enthalpy_kcal_per_mol": 70.8}
{"substituent": "hydroxy", "molecule": "COCS(=O)(=O)NCO", "product": "[CH2]OC + O=[S](=O)NCO", "bond_dissociation_enthalpy_kcal_per_mol": 71.3}

{"substituent": "hydroxy", "molecule": "COC(=O)CNC(=O)OCO", "product": "COC(=O)CNC(=O)O[CH]O + [H]", "bond_dissociation_enthalpy_kcal_per_mol": 98.0}
{"substituent": "methoxy", "molecule": "COCOC(=O)NCC(=O)OC", "product": "CO[CH]OC(=O)NCC(=O)OC + [H]", "bond_dissociation_enthalpy_kcal_per_mol": 98.1}
{"substituent": "tert-butyl", "molecule": "COC(=O)CNC(=O)OCC(C)(C)C", "product": "COC(=O)CNC(=O)O[CH]C(C)(C)C + [H]", "bond_dissociation_enthalpy_kcal_per_mol": 98.6}
{"substituent": "chloro", "molecule": "COC(=O)CNC(=O)OCCl", "product": "COC(=O)CNC(=O)O[CH]Cl + [H]", "bond_dissociation_enthalpy_kcal_per_mol": 98.8}
{"substituent": "nitro", "molecule": "COC(=O)CNC(=O)OC[N+](=O)[O-]", "product": "COC(=O)CNC(=O)O[CH][N+](=O)[O-] + [H]", "bond_dissociation_enthalpy_kcal_per_mol": 99.6}

Proton affinity:

{"substituent": "methyl", "molecule": "CCC(N)(C#N)c1ccc(N)cc1", "product": "CCC(N)(C#[NH+])c1ccc(N)cc1", "proton_affinity_kcal_per_mol": 197.5}
{"substituent": "H", "molecule": "CC(N)(C#N)c1ccc(N)cc1", "product": "CC(N)(C#[NH+])c1ccc(N)cc1", "proton_affinity_kcal_per_mol": 197.8}
{"substituent": "methylsulfonyl", "molecule": "CS(=O)(=O)CC(N)(C#N)c1ccc(N)cc1", "product": "CS(=O)(=O)CC(N)(C#[NH+])c1ccc(N)cc1", "proton_affinity_kcal_per_mol": 199.2}
{"substituent": "cyclopropyl", "molecule": "N#CC(N)(CC1CC1)c1ccc(N)cc1", "product": "[NH+]#CC(N)(CC1CC1)c1ccc(N)cc1", "proton_affinity_kcal_per_mol": 199.3}
{"substituent": "methoxy", "molecule": "COCC(N)(C#N)c1ccc(N)cc1", "product": "COCC(N)(C#[NH+])c1ccc(N)cc1", "proton_affinity_kcal_per_mol": 200.9}